**Conformers (computed, gas phase, atoms numbered as in the SMILES, hydrogens last, machine-learned potential, ±0.4 kJ/mol)**

C#CCCSCc1ccc(OC)cc1:

conformer: shape | relative energy (kJ/mol)
- 1: C2-C3-C4-S5 179°; C3-C4-S5-C6 91°; C4-S5-C6-C7 -58°; S5-C6-C7-C8 -70°; C9-C10-O11-C12 179° | 0.00
- 2: C2-C3-C4-S5 -180°; C3-C4-S5-C6 -70°; C4-S5-C6-C7 -55°; S5-C6-C7-C8 -67°; C9-C10-O11-C12 0° | 0.58
- 3: C2-C3-C4-S5 -177°; C3-C4-S5-C6 -91°; C4-S5-C6-C7 58°; S5-C6-C7-C8 70°; C9-C10-O11-C12 -1° | 1.32
- 4: C2-C3-C4-S5 69°; C3-C4-S5-C6 -89°; C4-S5-C6-C7 -57°; S5-C6-C7-C8 110°; C9-C10-O11-C12 0° | 1.49

C#CCCSCc1ccc([N+](=O)[O-])cc1:

- 1: C2-C3-C4-S5 179°; C3-C4-S5-C6 -71°; C4-S5-C6-C7 -58°; S5-C6-C7-C8 110°; C9-C10-N11-O12 0° | 0.00
- 2: C2-C3-C4-S5 -180°; C3-C4-S5-C6 92°; C4-S5-C6-C7 -61°; S5-C6-C7-C8 108°; C9-C10-N11-O12 180° | 1.66
- 3: C2-C3-C4-S5 -180°; C3-C4-S5-C6 179°; C4-S5-C6-C7 63°; S5-C6-C7-C8 -108°; C9-C10-N11-O12 -179° | 3.33
- 4: C2-C3-C4-S5 -63°; C3-C4-S5-C6 -92°; C4-S5-C6-C7 60°; S5-C6-C7-C8 67°; C9-C10-N11-O12 2° | 4.87
- 5: C2-C3-C4-S5 -180°; C3-C4-S5-C6 74°; C4-S5-C6-C7 176°; S5-C6-C7-C8 90°; C9-C10-N11-O12 180° | 6.26